# Acidities, calculated (isolated molecules, 298.15 K, machine-learned potential, ±0.5 kcal/mol)

## C=CCC=CN

ion formed: atom, deprotonation enthalpy (kcal/mol)
C=CCC=C[NH-]: N, 372.6

## CC(=O)c1ccc2ccc(C)cc2n1

[CH2-]C(=O)c1ccc2ccc(C)cc2n1: C, 361.4

## CP(C)COC(=O)O

CP(C)COC(=O)[O-]: O, 334.4